## Heats of reaction (computed, isolated molecules, 298.15 K, machine-learned potential, ±0.04 eV)

| reaction | type | heat of reaction (eV) | ΔG (eV) |
| --- | --- | --- | --- |
| CC1CCCC(Cc2ccccc2)N1 + nitric acid (O[N+](=O)[O-]) = CC1CCCC(Cc2cccc([N+](=O)[O-])c2)N1 + water (O) | nitration of the aromatic ring with nitric acid | -1.270 | -1.190 |
| CC1CCCC(Cc2ccccc2)N1 + methane (C) = CC1CCCC(C)N1 + toluene (Cc1ccccc1) | exchange of groups with methane | 0.181 | 0.049 |
| CC1CCCC(Cc2ccccc2)N1 + chlorine (ClCl) = CC1NC(Cc2ccccc2)CCC1Cl + hydrogen chloride (Cl) | chlorination of a saturated carbon | -1.320 | -1.282 |
| CC1CCCC(Cc2ccccc2)N1 + chlorine (ClCl) = CC1CCCC(Cc2cccc(Cl)c2)N1 + hydrogen chloride (Cl) | chlorination of the aromatic ring | -1.286 | -1.253 |
| CC1CCCC(Cc2ccccc2)N1 + chlorine (ClCl) = CC1CCCC(Cl)(Cc2ccccc2)N1 + hydrogen chloride (Cl) | chlorination of a saturated carbon | -1.461 | -1.411 |
| CC1CCCC(Cc2ccccc2)N1 + nitric acid (O[N+](=O)[O-]) = CC1CCCC(Cc2ccc([N+](=O)[O-])cc2)N1 + water (O) | nitration of the aromatic ring with nitric acid | -1.343 | -1.271 |
| CC1CCCC(Cc2ccccc2)N1 + chlorine (ClCl) = CC1CCCC(Cc2ccc(Cl)cc2)N1 + hydrogen chloride (Cl) | chlorination of the aromatic ring | -1.279 | -1.247 |